## Geometry, computed (isolated molecules, Å, at the energy minimum)

39
C13H20N4S2
C 2.9401 -4.0402 1.1724
N 0.8076 -3.0100 1.6891
H -3.1916 2.7432 -2.8125
H -2.7749 0.6612 -2.0341
H -1.3362 -0.7189 -0.0431
N 4.0773 -4.1990 2.0700
C -0.2643 0.4340 2.3385
C -1.3838 1.3597 -0.5591
H 0.2196 1.3446 1.9813
H -0.7345 -0.5519 -2.4743
H -2.9137 0.0465 0.0970
H 2.3039 -4.9196 1.2295
H -0.6995 3.9486 -1.5678
H -1.5805 2.8342 -3.5087
N 2.7363 -1.6357 1.4627
C 0.6024 -0.7433 1.9967
C 0.5526 1.1655 -2.4502
C -0.7645 0.4897 -2.7976
C -1.8485 0.1823 0.2999
H -0.3066 0.5190 3.4275
C -1.6933 0.3251 1.8121
H 0.6705 2.1117 -2.9777
H 3.3204 -3.9653 0.1531
C 2.0987 -2.8252 1.4563
H 2.4337 0.3828 1.7228
H -0.9513 0.5052 -3.8723
H 4.6279 -3.3496 2.0626
H -2.3459 4.6082 -1.6045
C -2.1313 2.6546 -2.5833
N 0.0446 -1.9427 1.9680
C -1.8494 1.2371 -2.0322
S 0.4630 1.4687 -0.6617
C -1.7593 3.6961 -1.5276
H -2.1620 -0.5452 2.2701
H -2.2490 1.2019 2.1508
S -2.0980 2.9116 0.0592
C 1.9742 -0.5985 1.7267
H 1.4159 0.5379 -2.6585
H 3.7495 -4.3242 3.0191

Structure: NCc1ncc(CCC[C@@]23SCC[C@@H]2CCS3)nn1